# Geometry and vibrations (computed, isolated molecules, Å, at the energy minimum)

## c1cc2ccc(C[C@H]3CCCC[C@@H]4OC[C@H]34)cc2nn1, C17H20N2O

40
c1cc2ccc(C[C@H]3CCCC[C@@H]4OC[C@H]34)cc2nn1 C17H20N2O
H 2.6510 -0.5365 -2.4613
C 1.9752 -3.1682 -2.0315
C -1.4139 2.8854 1.2257
C -1.3756 2.4371 2.5637
C -1.2277 4.7371 3.1239
H -1.5797 -0.9004 1.9858
C 0.4916 -3.4457 -1.8108
H 2.2283 -2.3393 -0.0445
H -1.2421 3.1818 4.5962
N -1.3562 4.2056 0.8870
C 0.8331 -0.1927 -1.2238
H 2.1340 -2.8234 -3.0585
C 1.4903 0.6628 -0.1283
H -1.8858 0.0557 -1.6078
C -1.2781 3.4338 3.5451
H 1.2526 0.3572 0.8936
H 0.5031 0.4178 -2.0670
H 0.3596 -3.8797 -0.8148
H 2.5153 -4.1118 -1.9403
C -0.2758 -1.1679 -0.8642
C -0.4449 -2.2468 -1.9425
H -0.3263 -1.7867 -2.9295
H -1.5332 2.3290 -0.8444
C -1.5098 1.9467 0.1674
C 2.2635 -0.7269 -1.4567
H -2.3817 -1.1576 -0.4360
H 1.3789 1.7424 -0.2181
H 3.6637 -2.2451 -1.0449
C -1.5602 0.6031 0.4297
C -1.4399 1.0446 2.8248
H -0.0236 -1.6602 0.0823
C 2.5762 -2.1516 -1.0637
C -1.5300 0.1627 1.7846
N -1.2652 5.1107 1.8179
O 2.8086 0.2241 -0.5156
H -1.1528 5.5597 3.8194
C -1.6060 -0.4230 -0.6663
H -1.4180 0.6966 3.8489
H -1.4712 -2.6202 -1.9028
H 0.1728 -4.2102 -2.5227

Frequencies (harmonic, cm-1): 29, 32, 46, 89, 109, 127, 183, 184, 214, 238, 267, 300, 310, 330, 354, 394, 411, 420, 445, 477, 499, 514, 523, 533, 591, 650, 682, 741, 747, 778, 798, 806, 814, 844, 850, 867, 876, 908, 917, 928, 950, 966, 979, 981, 984, 991, 991, 1035, 1046, 1049, 1055, 1076, 1094, 1115, 1121, 1142, 1154, 1161, 1174, 1190, 1193, 1209, 1210, 1242, 1256, 1272, 1278, 1288, 1293, 1300, 1307, 1317, 1336, 1346, 1358, 1373, 1389, 1392, 1401, 1413, 1418, 1432, 1435, 1472, 1486, 1490, 1493, 1499, 1502, 1526, 1533, 1588, 1627, 1676, 3002, 3009, 3013, 3016, 3023, 3026, 3031, 3034, 3052, 3055, 3064, 3073, 3076, 3081, 3098, 3169, 3187, 3189, 3190, 3211
Zero-point energy: 9.301 eV
Entropy at 298.15 K (vibrations below 60 cm^-1 counted as 60): 534.1 J/(mol K)
Rotational constants (GHz): 0.829, 0.179, 0.167

## c1cc2ccc(OC[C@H]3CN[C@H]4CCCCCC[C@H]34)cc2nn1, C19H25N3O

48
c1cc2ccc(OC[C@H]3CN[C@H]4CCCCCC[C@H]34)cc2nn1 C19H25N3O
H -3.1067 0.0078 4.3789
H -1.9205 1.5893 3.2352
C 3.6193 1.5598 -3.7050
H -3.0612 -3.7958 2.9372
C 2.8105 0.4861 -3.4834
C 4.7050 3.6062 -2.7650
C 2.2206 0.2631 -2.2051
C -3.0473 -2.7892 2.5141
H -2.7267 -2.1778 4.5262
H -3.6868 -0.2567 2.7595
H -1.3322 -1.9473 3.5102
H 2.5953 -0.2287 -4.2648
H 1.5068 -1.0067 -0.0793
C -1.5304 -0.7535 -1.7065
C -0.4564 -0.3293 -0.7125
C -1.4886 0.6549 1.3838
C 2.4530 1.1363 -1.1732
C 0.8087 -1.1487 -0.9074
H -0.7572 0.2952 3.3696
C 3.8864 2.4776 -2.6545
H -1.1265 -0.9775 -2.6934
O 1.4612 -0.8537 -2.1428
C -2.4206 -1.8410 3.5350
C 3.2951 2.2561 -1.3914
C 4.8611 4.3922 -1.6503
C -1.0924 -0.6375 0.6677
H -1.3397 -3.2698 1.2849
H 4.0659 1.7220 -4.6766
C -1.7007 0.5761 2.8917
H -2.8885 -3.6145 0.5558
C -2.3536 -2.8782 1.1614
N 4.2632 4.1350 -0.4612
C -2.2733 -1.5955 0.3439
H -4.0949 -2.5083 2.3679
H -3.2116 -1.0305 0.4609
H 2.0258 1.0237 -0.1893
N -2.0462 -1.9497 -1.0617
H -2.2801 0.0433 -1.8069
H 5.1995 3.8488 -3.6959
H 5.4802 5.2771 -1.6569
H -0.2215 0.7305 -0.8077
H -0.6986 1.3905 1.2128
H -2.3882 1.0596 0.9080
H -2.8865 -2.3037 -1.4978
N 3.4946 3.0899 -0.3310
H -0.3622 -1.1688 1.2875
H 0.5497 -2.2037 -0.9688
C -2.8028 -0.3549 3.3961

Frequencies (harmonic, cm-1): 17, 19, 34, 41, 72, 110, 115, 152, 181, 190, 204, 243, 259, 271, 273, 308, 331, 362, 377, 401, 414, 425, 450, 456, 474, 490, 500, 520, 564, 572, 614, 655, 676, 705, 727, 743, 797, 797, 800, 817, 818, 839, 862, 868, 869, 878, 912, 932, 944, 953, 976, 979, 982, 988, 996, 1007, 1031, 1050, 1052, 1058, 1066, 1076, 1117, 1118, 1130, 1134, 1142, 1145, 1147, 1157, 1173, 1188, 1222, 1227, 1238, 1254, 1263, 1275, 1276, 1283, 1296, 1302, 1305, 1311, 1319, 1327, 1345, 1360, 1371, 1376, 1390, 1393, 1398, 1404, 1408, 1410, 1419, 1430, 1443, 1446, 1482, 1483, 1488, 1491, 1494, 1500, 1504, 1516, 1524, 1533, 1593, 1628, 1670, 2933, 2963, 3005, 3013, 3014, 3016, 3019, 3022, 3023, 3042, 3054, 3058, 3062, 3064, 3068, 3078, 3081, 3090, 3123, 3184, 3186, 3207, 3210, 3226, 3543
Zero-point energy: 11.371 eV
Entropy at 298.15 K (vibrations below 60 cm^-1 counted as 60): 594.3 J/(mol K)
Rotational constants (GHz): 0.545, 0.117, 0.101

## c1cc2ccc(OC[C@H]3CN[C@H]4CCCCCC[C@@H]34)cc2nn1, C19H25N3O

48
c1cc2ccc(OC[C@H]3CN[C@H]4CCCCCC[C@@H]34)cc2nn1 C19H25N3O
H -1.9984 2.7011 -0.4045
H -3.6740 1.2380 3.2681
C -0.6298 1.1638 0.2670
N 4.4502 -2.2585 -0.1837
H -4.7238 0.0558 0.0868
C -3.8570 0.6324 0.4146
H 0.9556 3.6335 -0.4373
C 0.8248 1.4770 -0.1404
H -3.9580 -0.7559 2.0631
H -4.2469 1.6108 0.7090
H -2.6024 -0.2126 -1.1016
C -2.9429 0.7844 -0.8029
H 3.1288 -0.1691 -0.7605
C 1.4474 -1.0425 -1.8029
C 1.0656 2.9029 0.3697
C -1.9921 2.1065 2.3034
H -2.2024 0.3196 3.4838
N 0.0205 3.1115 1.3787
N 5.0845 -3.3645 0.0867
H 0.6394 2.0577 -2.2062
H -1.3012 1.7601 -1.6948
H -1.8042 2.7293 3.1824
C 3.3898 -4.6811 -0.9989
C 0.8562 -2.2595 -2.2500
C 2.6372 -1.0584 -1.1218
H -0.0581 1.1950 2.3292
C -1.7110 1.6862 -0.6875
H -0.7329 0.0828 0.3590
C 2.6879 -3.5102 -1.3047
C 4.5701 -4.5548 -0.3094
H 1.0021 -4.3801 -2.3512
H 2.2352 1.4531 -1.7834
C 3.2707 -2.3008 -0.8667
C -3.2312 -0.0657 1.6316
H 0.3793 3.5325 2.2228
H -0.0811 -2.1937 -2.7841
H 1.4525 0.7982 0.4409
C 1.4559 -3.4596 -2.0095
H 5.1682 -5.4119 -0.0381
H -3.5510 1.1571 -1.6310
H -2.5861 2.7240 1.6291
C -0.6494 1.8320 1.6515
H 3.0149 -5.6512 -1.2954
C -2.7821 0.8817 2.7469
C 1.1652 1.3182 -1.6068
H 2.0744 3.0113 0.7748
H -2.3972 -0.6875 1.3035
O 0.7367 0.0612 -2.1295

Frequencies (harmonic, cm-1): 13, 25, 35, 52, 96, 103, 126, 145, 184, 211, 216, 227, 247, 260, 288, 294, 321, 363, 377, 399, 411, 456, 463, 473, 478, 517, 519, 524, 558, 571, 599, 652, 659, 677, 724, 752, 778, 797, 797, 800, 817, 818, 839, 866, 868, 878, 907, 921, 924, 950, 965, 978, 979, 984, 988, 1015, 1031, 1035, 1048, 1052, 1082, 1091, 1107, 1112, 1117, 1137, 1142, 1146, 1164, 1179, 1185, 1189, 1214, 1225, 1234, 1243, 1269, 1275, 1276, 1292, 1298, 1307, 1312, 1316, 1320, 1335, 1350, 1351, 1374, 1376, 1391, 1394, 1397, 1404, 1413, 1414, 1431, 1435, 1443, 1452, 1481, 1483, 1489, 1493, 1497, 1512, 1516, 1525, 1532, 1535, 1593, 1628, 1670, 2924, 3006, 3006, 3018, 3023, 3032, 3036, 3040, 3040, 3044, 3055, 3056, 3060, 3068, 3074, 3087, 3088, 3095, 3118, 3184, 3186, 3206, 3211, 3227, 3560
Zero-point energy: 11.384 eV
Entropy at 298.15 K (vibrations below 60 cm^-1 counted as 60): 590.8 J/(mol K)
Rotational constants (GHz): 0.463, 0.132, 0.126

## c1cc2ccc(OC[C@H]3CN[C@@H]4CCCCCC[C@@H]34)cc2nn1, C19H25N3O

48
c1cc2ccc(OC[C@H]3CN[C@@H]4CCCCCC[C@@H]34)cc2nn1 C19H25N3O
H 0.5252 -4.0290 -5.0927
H 0.4967 -3.8907 -2.6187
N -0.6137 0.4254 -6.6743
H 0.5297 0.2606 4.6033
C -0.2121 0.2357 1.8898
H 2.8992 -0.4860 2.2608
H -2.3355 2.9727 2.0518
H 1.3391 2.6712 2.9696
H -0.7607 -1.7735 1.2452
H -0.3484 -0.5916 -8.4373
C 1.2270 0.7060 2.0900
H -0.5784 0.2682 -2.8310
C 0.2880 -3.0999 -4.5922
C -0.2562 -0.6846 -0.4954
H -0.5381 -0.1519 2.8556
C 0.7591 1.3273 4.5607
C -0.0143 -1.9016 -6.7662
C -0.0454 -0.9980 0.9699
H 2.5922 1.5658 3.4530
C -1.6944 1.9920 3.8644
H -0.9289 1.6886 0.4596
N -0.6118 0.4117 -5.3706
H -2.1776 0.7580 1.2618
H -2.5063 2.5922 4.2783
C -1.4636 2.4211 2.4066
C -1.2241 1.2700 1.4254
H 1.9829 -1.3664 0.3015
H 0.4377 0.0928 -0.8322
H -0.8413 1.9628 5.8199
C -0.4976 2.1663 4.8028
C -0.3164 -0.7397 -4.7034
C -0.3211 -0.7045 -7.3638
H 1.4278 1.5163 5.4022
H 1.4580 -2.5057 1.5397
O -0.0025 -1.8865 -1.2186
C 1.4043 -1.4644 1.2276
C 0.2726 -3.0293 -3.2316
C -0.0061 -1.9465 -5.3679
C -0.3317 -0.6778 -3.2863
C 1.5178 1.6364 3.2650
H -2.0466 0.9569 3.8974
H -1.2762 -0.3525 -0.6993
H 1.5657 1.2015 1.1632
C -0.0371 -1.8074 -2.5679
H 0.2125 -2.7800 -7.3554
N 1.8928 -0.5806 2.2882
H -0.6326 3.1261 2.3635
H -0.2096 3.2226 4.7877

Frequencies (harmonic, cm-1): 18, 28, 34, 55, 102, 111, 149, 152, 166, 185, 204, 224, 233, 264, 286, 298, 314, 344, 365, 402, 418, 445, 458, 474, 488, 503, 530, 539, 563, 568, 610, 652, 675, 683, 737, 764, 789, 795, 801, 814, 818, 826, 846, 867, 872, 880, 897, 928, 951, 959, 967, 979, 980, 987, 990, 997, 1041, 1047, 1052, 1059, 1081, 1098, 1116, 1118, 1123, 1138, 1145, 1151, 1155, 1169, 1184, 1188, 1225, 1231, 1237, 1241, 1260, 1275, 1276, 1287, 1291, 1296, 1306, 1319, 1321, 1341, 1357, 1367, 1370, 1374, 1385, 1393, 1398, 1401, 1409, 1423, 1429, 1430, 1443, 1452, 1482, 1488, 1490, 1493, 1500, 1508, 1516, 1520, 1531, 1536, 1593, 1628, 1671, 2904, 2988, 3007, 3008, 3012, 3022, 3027, 3038, 3041, 3052, 3059, 3059, 3067, 3072, 3073, 3077, 3082, 3089, 3093, 3185, 3186, 3208, 3211, 3229, 3534
Zero-point energy: 11.386 eV
Entropy at 298.15 K (vibrations below 60 cm^-1 counted as 60): 591.7 J/(mol K)
Rotational constants (GHz): 0.667, 0.097, 0.090

## c1cc2ccc(Sc3n[nH]c4c3[C@H]3OCCC[C@H]3C4)cc2[nH]1, C17H17N3OS

39
c1cc2ccc(Sc3n[nH]c4c3[C@H]3OCCC[C@H]3C4)cc2[nH]1 C17H17N3OS
H 0.1295 0.7157 -2.8830
C 1.5853 -0.9325 0.8965
C -2.4892 3.2281 -0.8216
C -0.7734 -2.3599 -1.6185
H -0.5048 3.5902 -1.4766
C -0.7086 2.6264 0.3959
H 3.9911 -2.9329 1.4162
H -2.5936 1.2766 2.8996
H -1.8070 -2.1291 -1.3466
H 1.9427 -2.8446 -1.3886
H 0.6258 -1.6872 -3.1334
C -2.9910 2.6331 0.3023
H -0.4502 -2.6604 0.4805
O 0.7872 0.0126 -1.1157
C 0.3904 -0.7607 0.0198
H 1.4597 2.6333 0.2992
C -0.3387 -1.3933 -2.7142
S 2.2990 1.2389 2.6534
C -1.8686 2.2369 1.0993
C 1.4706 -2.9407 -0.4081
N 3.3131 -2.1982 1.3511
C -0.2011 0.0002 -2.1313
H -1.1622 0.3454 -1.7237
H -0.3139 0.7967 3.7420
H -4.0332 2.4978 0.5321
C -1.7246 1.5808 2.3325
H -1.0656 -1.3915 -3.5283
C 0.0899 -2.2333 -0.3678
C 0.6898 1.6947 2.0684
H -0.7660 -3.3909 -1.9778
H -0.4778 -0.2859 0.4875
C 2.4330 -0.3158 1.8455
C 2.1927 -2.1284 0.6158
H 1.3881 -4.0009 -0.1710
C 0.5780 2.3698 0.8653
N 3.4756 -1.0939 2.1307
N -1.1149 3.2295 -0.7686
C -0.4540 1.3164 2.8049
H -3.0034 3.6573 -1.6635

Frequencies (harmonic, cm-1): 22, 42, 53, 86, 104, 114, 159, 184, 199, 230, 246, 300, 313, 324, 354, 367, 400, 408, 414, 432, 441, 457, 465, 493, 513, 556, 587, 616, 636, 656, 680, 704, 715, 731, 768, 774, 789, 796, 827, 851, 871, 872, 881, 884, 912, 919, 929, 941, 966, 999, 1021, 1046, 1055, 1087, 1089, 1092, 1114, 1116, 1129, 1145, 1146, 1175, 1187, 1218, 1228, 1253, 1255, 1258, 1278, 1299, 1306, 1332, 1343, 1344, 1362, 1370, 1371, 1378, 1397, 1398, 1408, 1433, 1466, 1481, 1487, 1489, 1493, 1507, 1518, 1542, 1553, 1594, 1609, 1660, 2969, 3022, 3033, 3037, 3042, 3048, 3069, 3087, 3092, 3097, 3184, 3202, 3204, 3251, 3270, 3689, 3691
Zero-point energy: 8.617 eV
Entropy at 298.15 K (vibrations below 60 cm^-1 counted as 60): 554.5 J/(mol K)
Rotational constants (GHz): 0.383, 0.265, 0.182

## c1cc2ccc3c(c2[nH]1)CCC3, C11H11N

23
c1cc2ccc3c(c2[nH]1)CCC3 C11H11N
H 1.9095 -1.3858 2.0109
C 1.5153 1.2235 -0.1181
C -0.7965 -2.0918 1.2745
C 1.4400 -0.7216 1.2976
C -1.8547 -2.0894 0.1576
H 3.1484 0.5657 1.1352
C -0.5052 -0.1556 -0.0576
C 0.8838 2.7991 -1.5984
H -2.6308 -0.0461 0.2202
H 2.8834 2.9019 -0.7449
H -1.0537 1.9876 -1.8973
C 2.1353 0.3719 0.8103
C -1.9019 -0.6345 -0.3455
N -0.1687 1.9245 -1.4331
H -0.2933 -3.0530 1.3739
H -1.2520 -1.8602 2.2416
C 1.9309 2.4067 -0.8148
H -2.1759 -0.5671 -1.3995
C 0.1316 -0.9778 0.8572
C 0.1938 0.9501 -0.5350
H -1.5104 -2.7293 -0.6557
H -2.8249 -2.4569 0.4865
H 0.7961 3.6381 -2.2657

Frequencies (harmonic, cm-1): 116, 150, 207, 247, 252, 302, 384, 459, 475, 503, 546, 607, 618, 626, 690, 726, 766, 797, 818, 867, 868, 897, 902, 926, 956, 980, 1018, 1036, 1063, 1086, 1121, 1152, 1170, 1198, 1236, 1244, 1260, 1295, 1319, 1328, 1345, 1368, 1386, 1442, 1469, 1488, 1490, 1510, 1534, 1556, 1630, 1678, 3017, 3024, 3052, 3071, 3089, 3112, 3176, 3194, 3250, 3270, 3696
Zero-point energy: 5.273 eV
Entropy at 298.15 K (vibrations below 60 cm^-1 counted as 60): 385.3 J/(mol K)
Rotational constants (GHz): 2.021, 0.805, 0.585